Computed enthalpies of isomers of C16H13FO (isolated molecules, 298.15 K, from a machine-learned potential, ±0.012 eV):

{"isomer": "CC(=O)c1cccc(/C=C/c2ccc(F)cc2)c1", "enthalpy_above_the_lowest_of_these_ev": 0.000}
{"isomer": "CC(=O)c1cccc(/C=C\\c2ccc(F)cc2)c1", "enthalpy_above_the_lowest_of_these_ev": 0.095}